**Conformers, calculated (gas phase, atoms numbered as in the SMILES, hydrogens last, ±0.4 kJ/mol)**

C[Si](C)(C)[C@H]1CCCN[C@@H]1[N+](=O)[O-]:

conformer	shape	ΔE (kJ/mol)
1	C1-Si2-C5-C6 65°; N9-C10-N11-O12 -160°; Si2 on C5 axial; N11 on C10 axial	0.00
2	C1-Si2-C5-C6 163°; N9-C10-N11-O12 129°; Si2 on C5 equatorial; N11 on C10 equatorial	10.56
3	C1-Si2-C5-C6 53°; N9-C10-N11-O12 -73°; Si2 on C5 equatorial; N11 on C10 equatorial	18.16
4	C1-Si2-C5-C6 -173°; N9-C10-N11-O12 88°	21.59
5	C1-Si2-C5-C6 59°; N9-C10-N11-O12 -71°	26.81

C[Si](C)(C)[C@H]1CCCOC1:

conformer	shape	ΔE (kJ/mol)
1	C1-Si2-C5-C6 58°; Si2 on C5 equatorial	0.00
2	C1-Si2-C5-C6 169°; Si2 on C5 axial	6.47
3	C1-Si2-C5-C6 -55°	21.57
4	C1-Si2-C5-C6 52°	25.15

C[Si](C)(C)[C@H]1CCCO[C@@H]1SC(N)=O:

conformer	shape	ΔE (kJ/mol)
1	C1-Si2-C5-C6 35°; O9-C10-S11-C12 83°; C10-S11-C12-N13 -169°; S11-C12-N13-H32 22°; Si2 on C5 equatorial; S11 on C10 equatorial	0.00
2	C1-Si2-C5-C6 41°; O9-C10-S11-C12 84°; C10-S11-C12-N13 -171°; S11-C12-N13-H32 173°; Si2 on C5 axial; S11 on C10 axial	1.85
3	C1-Si2-C5-C6 -86°; O9-C10-S11-C12 151°; C10-S11-C12-N13 -179°; S11-C12-N13-H32 16°; Si2 on C5 axial; S11 on C10 axial	2.50
4	C1-Si2-C5-C6 44°; O9-C10-S11-C12 154°; C10-S11-C12-N13 -179°; S11-C12-N13-H32 169°; Si2 on C5 axial; S11 on C10 axial	2.60